Computed effects of one substituent (isolated molecules, 298.15 K, machine-learned potential, ±0.6 kcal/mol)

**Deprotonation enthalpy**

{"substituent": "nitro", "molecule": "N#CN1CCC([N+](=O)[O-])CC1=O", "product": "N#CN1CCC([N+](=O)[O-])[CH-]C1=O", "deprotonation_enthalpy_kcal_per_mol": 337.7}
{"substituent": "methylsulfonyl", "molecule": "CS(=O)(=O)C1CCN(C#N)C(=O)C1", "product": "CS(=O)(=O)C1[CH-]C(=O)N(C#N)CC1", "deprotonation_enthalpy_kcal_per_mol": 338.8}
{"substituent": "cyano", "molecule": "N#CC1CCN(C#N)C(=O)C1", "product": "N#CC1[CH-]C(=O)N(C#N)CC1", "deprotonation_enthalpy_kcal_per_mol": 342.7}
{"substituent": "carbamoyl", "molecule": "N#CN1CCC(C(N)=O)CC1=O", "product": "N#CN1CCC(C(N)=O)[CH-]C1=O", "deprotonation_enthalpy_kcal_per_mol": 343.6}
{"substituent": "fluoro", "molecule": "N#CN1CCC(F)CC1=O", "product": "N#CN1CCC(F)[CH-]C1=O", "deprotonation_enthalpy_kcal_per_mol": 343.6}
{"substituent": "acetamido", "molecule": "CC(=O)NC1CCN(C#N)C(=O)C1", "product": "CC(=O)NC1[CH-]C(=O)N(C#N)CC1", "deprotonation_enthalpy_kcal_per_mol": 344.5}
{"substituent": "formyl", "molecule": "N#CN1CCC(C=O)CC1=O", "product": "N#CN1CCC(C=O)[CH-]C1=O", "deprotonation_enthalpy_kcal_per_mol": 344.8}
{"substituent": "acetoxy", "molecule": "CC(=O)OC1CCN(C#N)C(=O)C1", "product": "CC(=O)OC1[CH-]C(=O)N(C#N)CC1", "deprotonation_enthalpy_kcal_per_mol": 345.1}
{"substituent": "trifluoromethyl", "molecule": "N#CN1CCC(C(F)(F)F)CC1=O", "product": "N#CN1CCC(C(F)(F)F)[CH-]C1=O", "deprotonation_enthalpy_kcal_per_mol": 345.9}
{"substituent": "hydroxy", "molecule": "N#CN1CCC(O)CC1=O", "product": "N#CN1CCC(O)[CH-]C1=O", "deprotonation_enthalpy_kcal_per_mol": 346.0}
{"substituent": "mercapto", "molecule": "N#CN1CCC(S)CC1=O", "product": "N#CN1CCC(S)[CH-]C1=O", "deprotonation_enthalpy_kcal_per_mol": 346.2}
{"substituent": "acetyl", "molecule": "CC(=O)C1CCN(C#N)C(=O)C1", "product": "CC(=O)C1[CH-]C(=O)N(C#N)CC1", "deprotonation_enthalpy_kcal_per_mol": 347.6}
{"substituent": "methoxy", "molecule": "COC1CCN(C#N)C(=O)C1", "product": "COC1[CH-]C(=O)N(C#N)CC1", "deprotonation_enthalpy_kcal_per_mol": 347.9}
{"substituent": "carboxy", "molecule": "N#CN1CCC(C(=O)O)CC1=O", "product": "N#CN1CCC(C(=O)O)[CH-]C1=O", "deprotonation_enthalpy_kcal_per_mol": 349.0}
{"substituent": "methoxycarbonyl", "molecule": "COC(=O)C1CCN(C#N)C(=O)C1", "product": "COC(=O)C1[CH-]C(=O)N(C#N)CC1", "deprotonation_enthalpy_kcal_per_mol": 349.6}
{"substituent": "methylthio", "molecule": "CSC1CCN(C#N)C(=O)C1", "product": "CSC1[CH-]C(=O)N(C#N)CC1", "deprotonation_enthalpy_kcal_per_mol": 349.7}
{"substituent": "phenyl", "molecule": "N#CN1CCC(c2ccccc2)CC1=O", "product": "N#CN1CCC(c2ccccc2)[CH-]C1=O", "deprotonation_enthalpy_kcal_per_mol": 351.3}
{"substituent": "ethynyl", "molecule": "C#CC1CCN(C#N)C(=O)C1", "product": "C#CC1[CH-]C(=O)N(C#N)CC1", "deprotonation_enthalpy_kcal_per_mol": 351.9}
{"substituent": "hydroxymethyl", "molecule": "N#CN1CCC(CO)CC1=O", "product": "N#CN1CCC(CO)[CH-]C1=O", "deprotonation_enthalpy_kcal_per_mol": 352.0}
{"substituent": "dimethylamino", "molecule": "CN(C)C1CCN(C#N)C(=O)C1", "product": "CN(C)C1[CH-]C(=O)N(C#N)CC1", "deprotonation_enthalpy_kcal_per_mol": 352.2}
{"substituent": "aminomethyl", "molecule": "N#CN1CCC(CN)CC1=O", "product": "N#CN1CCC(CN)[CH-]C1=O", "deprotonation_enthalpy_kcal_per_mol": 352.4}
{"substituent": "amino", "molecule": "N#CN1CCC(N)CC1=O", "product": "N#CN1CCC(N)[CH-]C1=O", "deprotonation_enthalpy_kcal_per_mol": 352.6}
{"substituent": "vinyl", "molecule": "C=CC1CCN(C#N)C(=O)C1", "product": "C=CC1[CH-]C(=O)N(C#N)CC1", "deprotonation_enthalpy_kcal_per_mol": 352.8}
{"substituent": "benzyl", "molecule": "N#CN1CCC(Cc2ccccc2)CC1=O", "product": "N#CN1CCC(Cc2ccccc2)[CH-]C1=O", "deprotonation_enthalpy_kcal_per_mol": 353.1}
{"substituent": "tert-butyl", "molecule": "CC(C)(C)C1CCN(C#N)C(=O)C1", "product": "CC(C)(C)C1[CH-]C(=O)N(C#N)CC1", "deprotonation_enthalpy_kcal_per_mol": 354.0}
{"substituent": "isopropyl", "molecule": "CC(C)C1CCN(C#N)C(=O)C1", "product": "CC(C)C1[CH-]C(=O)N(C#N)CC1", "deprotonation_enthalpy_kcal_per_mol": 354.7}
{"substituent": "cyclopropyl", "molecule": "N#CN1CCC(C2CC2)CC1=O", "product": "N#CN1CCC(C2CC2)[CH-]C1=O", "deprotonation_enthalpy_kcal_per_mol": 354.7}
{"substituent": "ethyl", "molecule": "CCC1CCN(C#N)C(=O)C1", "product": "CCC1[CH-]C(=O)N(C#N)CC1", "deprotonation_enthalpy_kcal_per_mol": 355.0}
{"substituent": "methyl", "molecule": "CC1CCN(C#N)C(=O)C1", "product": "CC1[CH-]C(=O)N(C#N)CC1", "deprotonation_enthalpy_kcal_per_mol": 355.3}
{"substituent": "H", "molecule": "N#CN1CCCCC1=O", "product": "N#CN1CCC[CH-]C1=O", "deprotonation_enthalpy_kcal_per_mol": 356.3}

{"substituent": "nitro", "molecule": "O=C(NC[N+](=O)[O-])c1cccc(Cl)c1", "product": "O=C(N[CH-][N+](=O)[O-])c1cccc(Cl)c1", "deprotonation_enthalpy_kcal_per_mol": 338.9}
{"substituent": "formyl", "molecule": "O=CCNC(=O)c1cccc(Cl)c1", "product": "O=C[CH-]NC(=O)c1cccc(Cl)c1", "deprotonation_enthalpy_kcal_per_mol": 343.7}
{"substituent": "acetyl", "molecule": "CC(=O)CNC(=O)c1cccc(Cl)c1", "product": "CC(=O)[CH-]NC(=O)c1cccc(Cl)c1", "deprotonation_enthalpy_kcal_per_mol": 346.5}
{"substituent": "carboxy", "molecule": "O=C(O)CNC(=O)c1cccc(Cl)c1", "product": "O=C(O)[CH-]NC(=O)c1cccc(Cl)c1", "deprotonation_enthalpy_kcal_per_mol": 350.2}
{"substituent": "methoxycarbonyl", "molecule": "COC(=O)CNC(=O)c1cccc(Cl)c1", "product": "COC(=O)[CH-]NC(=O)c1cccc(Cl)c1", "deprotonation_enthalpy_kcal_per_mol": 353.3}
{"substituent": "cyano", "molecule": "N#CCNC(=O)c1cccc(Cl)c1", "product": "N#C[CH-]NC(=O)c1cccc(Cl)c1", "deprotonation_enthalpy_kcal_per_mol": 354.9}
{"substituent": "carbamoyl", "molecule": "NC(=O)CNC(=O)c1cccc(Cl)c1", "product": "NC(=O)[CH-]NC(=O)c1cccc(Cl)c1", "deprotonation_enthalpy_kcal_per_mol": 355.5}
{"substituent": "methylsulfonyl", "molecule": "CS(=O)(=O)CNC(=O)c1cccc(Cl)c1", "product": "CS(=O)(=O)[CH-]NC(=O)c1cccc(Cl)c1", "deprotonation_enthalpy_kcal_per_mol": 355.6}

**Hydration of the carbonyl group with O**

{"substituent": "nitro", "molecule": "N#CCC(=O)C[N+](=O)[O-]", "product": "N#CCC(O)(O)C[N+](=O)[O-]", "reaction_enthalpy_kcal_per_mol": -12.3}
{"substituent": "carbamoyl", "molecule": "N#CCC(=O)CC(N)=O", "product": "N#CCC(O)(O)CC(N)=O", "reaction_enthalpy_kcal_per_mol": -11.5}
{"substituent": "acetamido", "molecule": "CC(=O)NCC(=O)CC#N", "product": "CC(=O)NCC(O)(O)CC#N", "reaction_enthalpy_kcal_per_mol": -11.2}
{"substituent": "amino", "molecule": "N#CCC(=O)CN", "product": "N#CCC(O)(O)CN", "reaction_enthalpy_kcal_per_mol": -11.1}
{"substituent": "aminomethyl", "molecule": "N#CCC(=O)CCN", "product": "N#CCC(O)(O)CCN", "reaction_enthalpy_kcal_per_mol": -10.9}
{"substituent": "methylsulfonyl", "molecule": "CS(=O)(=O)CC(=O)CC#N", "product": "CS(=O)(=O)CC(O)(O)CC#N", "reaction_enthalpy_kcal_per_mol": -10.8}
{"substituent": "acetoxy", "molecule": "CC(=O)OCC(=O)CC#N", "product": "CC(=O)OCC(O)(O)CC#N", "reaction_enthalpy_kcal_per_mol": -10.7}
{"substituent": "carboxy", "molecule": "N#CCC(=O)CC(=O)O", "product": "N#CCC(O)(O)CC(=O)O", "reaction_enthalpy_kcal_per_mol": -10.4}
{"substituent": "methoxycarbonyl", "molecule": "COC(=O)CC(=O)CC#N", "product": "COC(=O)CC(O)(O)CC#N", "reaction_enthalpy_kcal_per_mol": -10.3}
{"substituent": "chloro", "molecule": "N#CCC(=O)CCl", "product": "N#CCC(O)(O)CCl", "reaction_enthalpy_kcal_per_mol": -10.1}
{"substituent": "cyano", "molecule": "N#CCC(=O)CC#N", "product": "N#CCC(O)(O)CC#N", "reaction_enthalpy_kcal_per_mol": -10.1}
{"substituent": "mercapto", "molecule": "N#CCC(=O)CS", "product": "N#CCC(O)(O)CS", "reaction_enthalpy_kcal_per_mol": -10.0}
{"substituent": "bromo", "molecule": "N#CCC(=O)CBr", "product": "N#CCC(O)(O)CBr", "reaction_enthalpy_kcal_per_mol": -9.7}
{"substituent": "fluoro", "molecule": "N#CCC(=O)CF", "product": "N#CCC(O)(O)CF", "reaction_enthalpy_kcal_per_mol": -9.6}
{"substituent": "methoxy", "molecule": "COCC(=O)CC#N", "product": "COCC(O)(O)CC#N", "reaction_enthalpy_kcal_per_mol": -9.6}
{"substituent": "dimethylamino", "molecule": "CN(C)CC(=O)CC#N", "product": "CN(C)CC(O)(O)CC#N", "reaction_enthalpy_kcal_per_mol": -9.6}
{"substituent": "hydroxy", "molecule": "N#CCC(=O)CO", "product": "N#CCC(O)(O)CO", "reaction_enthalpy_kcal_per_mol": -9.4}
{"substituent": "ethynyl", "molecule": "C#CCC(=O)CC#N", "product": "C#CCC(O)(O)CC#N", "reaction_enthalpy_kcal_per_mol": -9.3}
{"substituent": "vinyl", "molecule": "C=CCC(=O)CC#N", "product": "C=CCC(O)(O)CC#N", "reaction_enthalpy_kcal_per_mol": -9.0}
{"substituent": "methylthio", "molecule": "CSCC(=O)CC#N", "product": "CSCC(O)(O)CC#N", "reaction_enthalpy_kcal_per_mol": -8.8}
{"substituent": "hydroxymethyl", "molecule": "N#CCC(=O)CCO", "product": "N#CCC(O)(O)CCO", "reaction_enthalpy_kcal_per_mol": -8.6}
{"substituent": "cyclopropyl", "molecule": "N#CCC(=O)CC1CC1", "product": "N#CCC(O)(O)CC1CC1", "reaction_enthalpy_kcal_per_mol": -8.5}
{"substituent": "trifluoromethyl", "molecule": "N#CCC(=O)CC(F)(F)F", "product": "N#CCC(O)(O)CC(F)(F)F", "reaction_enthalpy_kcal_per_mol": -8.5}
{"substituent": "4-(trifluoromethyl)phenyl", "molecule": "N#CCC(=O)Cc1ccc(C(F)(F)F)cc1", "product": "N#CCC(O)(O)Cc1ccc(C(F)(F)F)cc1", "reaction_enthalpy_kcal_per_mol": -8.3}
{"substituent": "phenyl", "molecule": "N#CCC(=O)Cc1ccccc1", "product": "N#CCC(O)(O)Cc1ccccc1", "reaction_enthalpy_kcal_per_mol": -8.1}
{"substituent": "4-methylphenyl", "molecule": "Cc1ccc(CC(=O)CC#N)cc1", "product": "Cc1ccc(CC(O)(O)CC#N)cc1", "reaction_enthalpy_kcal_per_mol": -8.1}
{"substituent": "H", "molecule": "CC(=O)CC#N", "product": "CC(O)(O)CC#N", "reaction_enthalpy_kcal_per_mol": -7.7}
{"substituent": "benzyl", "molecule": "N#CCC(=O)CCc1ccccc1", "product": "N#CCC(O)(O)CCc1ccccc1", "reaction_enthalpy_kcal_per_mol": -7.5}
{"substituent": "methyl", "molecule": "CCC(=O)CC#N", "product": "CCC(O)(O)CC#N", "reaction_enthalpy_kcal_per_mol": -7.0}
{"substituent": "allyl", "molecule": "C=CCCC(=O)CC#N", "product": "C=CCCC(O)(O)CC#N", "reaction_enthalpy_kcal_per_mol": -7.0}
{"substituent": "ethyl", "molecule": "CCCC(=O)CC#N", "product": "CCCC(O)(O)CC#N", "reaction_enthalpy_kcal_per_mol": -6.9}
{"substituent": "isopropyl", "molecule": "CC(C)CC(=O)CC#N", "product": "CC(C)CC(O)(O)CC#N", "reaction_enthalpy_kcal_per_mol": -5.4}
{"substituent": "tert-butyl", "molecule": "CC(C)(C)CC(=O)CC#N", "product": "CC(C)(C)CC(O)(O)CC#N", "reaction_enthalpy_kcal_per_mol": -4.7}